**Electron affinities of radicals (computed, gas phase, 298.15 K, from a machine-learned potential, ±0.6 kcal/mol)**

radical	anion	electron affinity (kcal/mol)
COC(=O)[CH]N=CCOC(C)=O	COC(=O)[CH-]N=CCOC(C)=O	48.1
[CH2]C(=O)OCC=NCC(=O)OC	[CH2-]C(=O)OCC=NCC(=O)OC	46.7
[CH2]S(=O)(=O)c1cnccc1C1CC1	[CH2-]S(=O)(=O)c1cnccc1C1CC1	59.6
C[N]c1ccc(C(C)(C)C[N+](=O)[O-])cc1N	C[N-]c1ccc(C(C)(C)C[N+](=O)[O-])cc1N	42.4
CNc1ccc(C(C)(C)C[N+](=O)[O-])cc1[NH]	CNc1ccc(C(C)(C)C[N+](=O)[O-])cc1[NH-]	41.6